Enthalpies of isomers (computed, gas phase, 298.15 K, from a machine-learned potential, ±0.2 kcal/mol):

C11H22NP

isomer: relative enthalpy (kcal/mol)
CP(C)[C@@H]1C[C@H]2CCCCN[C@H]2C1: 2.3
CP(C)[C@@H]1C[C@H]2CCCCN[C@@H]2C1: 2.1
CP(C)[C@@H]1C[C@@H]2CCCCN[C@H]2C1: 2.0
CP(C)[C@@H]1C[C@@H]2CCCCN[C@@H]2C1: 0.0

C8H13NO3

O=C(O)[C@@H](NC1CCC1)[C@H]1CO1: 1.5
O=C(O)[C@@H](NC1CCC1)[C@@H]1CO1: 0.0

C15H19Cl

CC(C)(C)/C=C(/c1ccc(Cl)cc1)C1CC1: 0.3
CC(C)(C)/C=C(\c1ccc(Cl)cc1)C1CC1: 0.0

C9H15BrO

CC(C)(C)C/C=C\C(=O)CBr: 2.2
CC(C)(C)C/C=C/C(=O)CBr: 0.0

C9H15NO2

CC(=O)C[C@@H]1C(=O)N[C@@H]1C(C)C: 1.7
CC(=O)C[C@@H]1C(=O)N[C@H]1C(C)C: 0.0

C11H13ClN5PS2

CS/C(=N\c1cnc(P(C)C)cn1)[C@@H](Cl)c1ncsn1: 6.3
CS/C(=N/c1cnc(P(C)C)cn1)[C@@H](Cl)c1ncsn1: 0.0